Calculated electron affinities of radicals (isolated molecules, 298.15 K, ±0.03 eV):

radical: anion, electron affinity (eV)
COc1ccc2c([N]C(C)=O)c[nH]c2c1: COc1ccc2c([N-]C(C)=O)c[nH]c2c1, 2.251
[CH2]C(=O)Nc1c[nH]c2cc(OC)ccc12: [CH2-]C(=O)Nc1c[nH]c2cc(OC)ccc12, 1.701
COc1ccc2c(c1)[N]C=C2NC(C)=O: COc1ccc2c(NC(C)=O)c[n-]c2c1, 2.473
CS[CH]C(=O)OCCN: CS[CH-]C(=O)OCCN, 1.870
CSCC(=O)OCC[NH]: CSCC(=O)OCC[NH-], 1.308
CC(C)c1cccc2ccc(C([NH])=O)cc12: CC(C)c1cccc2ccc(C([NH-])=O)cc12, 3.140
C=CCC(C)([O])O: C=CCC(C)([O-])O, 2.573
[CH2]S(=O)(=O)c1ccnc(Cc2ccccc2)n1: [CH2-]S(=O)(=O)c1ccnc(Cc2ccccc2)n1, 2.719